Torsional energies, computed (gas phase, the rest relaxed at each angle, atoms numbered as in the SMILES, hydrogens last, ±0.1 kcal/mol)

CS[C@@H]1C=CC2=CC=C[C@@H]21:

| C1-S2-C3-C4 angle (degrees) | relative energy (kcal/mol) |
| --- | --- |
| 0 | 4.5 |
| 15 | 3.8 |
| 30 | 2.4 |
| 45 | 0.8 |
| 60 | 0.0 |
| 75 | 1.1 |
| 90 | 3.8 |
| 105 | 6.1 |
| 120 | 7.4 |
| 135 | 7.1 |
| 150 | 5.5 |
| 165 | 3.5 |
| 180 | 2.1 |
| 195 | 1.6 |
| 210 | 2.4 |
| 225 | 3.5 |
| 240 | 4.1 |
| 255 | 3.9 |
| 270 | 3.0 |
| 285 | 2.1 |
| 300 | 1.9 |
| 315 | 2.5 |
| 330 | 3.4 |
| 345 | 4.3 |

CC(C)[C@@H]1CC[C@@H](CCl)C1=O:

| C6-C7-C8-Cl9 angle (degrees) | relative energy (kcal/mol) |
| --- | --- |
| 0 | 4.1 |
| 15 | 3.3 |
| 30 | 1.9 |
| 45 | 0.5 |
| 60 | 0.0 |
| 75 | 0.9 |
| 90 | 3.1 |
| 105 | 5.5 |
| 120 | 7.2 |
| 135 | 7.5 |
| 150 | 6.2 |
| 165 | 4.8 |
| 180 | 4.2 |
| 195 | 2.7 |
| 210 | 3.0 |
| 225 | 3.5 |
| 240 | 3.4 |
| 255 | 2.6 |
| 270 | 1.4 |
| 285 | 0.4 |
| 300 | 0.3 |
| 315 | 1.2 |
| 330 | 2.6 |
| 345 | 3.8 |

CC(=C=O)[S@@](C)=O:

| C1-C2-S5-C6 angle (degrees) | relative energy (kcal/mol) |
| --- | --- |
| 0 | 5.1 |
| 15 | 5.6 |
| 30 | 4.8 |
| 45 | 3.5 |
| 60 | 2.5 |
| 75 | 2.1 |
| 90 | 2.3 |
| 105 | 2.7 |
| 120 | 2.6 |
| 135 | 2.0 |
| 150 | 1.2 |
| 165 | 0.6 |
| 180 | 0.5 |
| 195 | 1.1 |
| 210 | 2.2 |
| 225 | 3.4 |
| 240 | 3.9 |
| 255 | 3.0 |
| 270 | 1.5 |
| 285 | 0.3 |
| 300 | 0.0 |
| 315 | 0.5 |
| 330 | 1.8 |
| 345 | 3.5 |

CC(=O)N[C@@H]1C=COC1:

| C2-N4-C5-C6 angle (degrees) | relative energy (kcal/mol) |
| --- | --- |
| 0 | 7.5 |
| 15 | 7.6 |
| 30 | 6.3 |
| 45 | 4.5 |
| 60 | 3.8 |
| 75 | 4.1 |
| 90 | 5.3 |
| 105 | 6.7 |
| 120 | 6.6 |
| 135 | 4.8 |
| 150 | 2.6 |
| 165 | 0.8 |
| 180 | 0.0 |
| 195 | 0.0 |
| 210 | 0.3 |
| 225 | 0.6 |
| 240 | 0.9 |
| 255 | 1.2 |
| 270 | 1.5 |
| 285 | 1.7 |
| 300 | 2.3 |
| 315 | 3.6 |
| 330 | 5.1 |
| 345 | 6.5 |